## Computed reaction thermochemistry (gas phase, 298.15 K, ±1.5 to 3 kJ/mol)

reaction,ΔH (kJ/mol)
Cc1cc(-c2ccccc2)no1 + ClCl = Cc1cc(-c2ccc(Cl)cc2)no1 + Cl,-123
C#COC + [H][H] = C=COC,-219